Computed enthalpies of homolysis (gas phase, 298.15 K, ±1.9 kJ/mol):

**CCC1CCCC1CO**

bond: radicals formed, enthalpy of homolysis (kJ/mol)
C-C: methyl radical ([CH3]) + [CH2]C1CCCC1CO, 374
C-C: ethyl radical ([CH2]C) + OCC1[CH]CCC1, 358
C-C: CCC1[CH]CCC1 + [CH2]O, 349
C-O: [CH2]C1CCCC1CC + hydroxyl radical ([OH]), 393
C-H: [CH2]CC1CCCC1CO + hydrogen atom ([H]), 424
C-H: C[CH]C1CCCC1CO + hydrogen atom ([H]), 413
C-H: CC[C]1CCCC1CO + hydrogen atom ([H]), 400
C-H: CCC1[CH]CCC1CO + hydrogen atom ([H]), 406
C-H: CCC1C[CH]CC1CO + hydrogen atom ([H]), 404
C-H: CCC1CC[CH]C1CO + hydrogen atom ([H]), 410
C-H: CCC1CCC[C]1CO + hydrogen atom ([H]), 403
C-H: CCC1CCCC1[CH]O + hydrogen atom ([H]), 398
O-H: CCC1CCCC1C[O] + hydrogen atom ([H]), 438

**CCC1CCCC1N**

C-C: methyl radical ([CH3]) + [CH2]C1CCCC1N, 371
C-C: ethyl radical ([CH2]C) + NC1[CH]CCC1, 360
C-N: CCC1[CH]CCC1 + amino radical ([NH2]), 350
C-H: [CH2]CC1CCCC1N + hydrogen atom ([H]), 423
C-H: C[CH]C1CCCC1N + hydrogen atom ([H]), 411
C-H: CC[C]1CCCC1N + hydrogen atom ([H]), 398
C-H: CCC1[CH]CCC1N + hydrogen atom ([H]), 404
C-H: CCC1C[CH]CC1N + hydrogen atom ([H]), 402
C-H: CCC1CC[CH]C1N + hydrogen atom ([H]), 409
C-H: CCC1CCC[C]1N + hydrogen atom ([H]), 377
N-H: CCC1CCCC1[NH] + hydrogen atom ([H]), 420

**CCC1CCCC1O**

C-C: methyl radical ([CH3]) + [CH2]C1CCCC1O, 372
C-C: ethyl radical ([CH2]C) + OC1[CH]CCC1, 359
C-O: CCC1[CH]CCC1 + hydroxyl radical ([OH]), 389
C-H: [CH2]CC1CCCC1O + hydrogen atom ([H]), 424
C-H: C[CH]C1CCCC1O + hydrogen atom ([H]), 409
C-H: CC[C]1CCCC1O + hydrogen atom ([H]), 400
C-H: CCC1[CH]CCC1O + hydrogen atom ([H]), 406
C-H: CCC1C[CH]CC1O + hydrogen atom ([H]), 404
C-H: CCC1CC[CH]C1O + hydrogen atom ([H]), 405
C-H: CCC1CCC[C]1O + hydrogen atom ([H]), 391
O-H: CCC1CCCC1[O] + hydrogen atom ([H]), 434